# Conformers, calculated (gas phase, atoms numbered as in the SMILES, hydrogens last, ±0.1 kcal/mol)

## C#C[C@H]1NCCC[C@@H]1CO

| conformer | shape | energy above the lowest (kcal/mol) |
| --- | --- | --- |
| 1 | C7-C8-C9-O10 160°; C8-C9-O10-H23 56°; C2 on C3 equatorial; C9 on C8 equatorial | 0.00 |
| 2 | C7-C8-C9-O10 158°; C8-C9-O10-H23 56°; C2 on C3 equatorial; C9 on C8 equatorial | 0.75 |
| 3 | C7-C8-C9-O10 59°; C8-C9-O10-H23 70°; C2 on C3 equatorial; C9 on C8 equatorial | 0.89 |
| 4 | C7-C8-C9-O10 59°; C8-C9-O10-H23 176°; C2 on C3 equatorial; C9 on C8 equatorial | 1.60 |
| 5 | C7-C8-C9-O10 -63°; C8-C9-O10-H23 75°; C2 on C3 equatorial; C9 on C8 equatorial | 1.81 |

## C#C[C@H]1NCCCC[C@H]1C

| conformer | shape | energy above the lowest (kcal/mol) |
| --- | --- | --- |
| 1 | differs in other angles | 0.00 |
| 2 | differs in other angles | 0.12 |
| 3 | differs in other angles | 1.15 |
| 4 | differs in other angles | 3.11 |

## C#C[C@H]1NCCCC[C@@H]1C

| conformer | shape | energy above the lowest (kcal/mol) |
| --- | --- | --- |
| 1 | differs in other angles | 0.00 |
| 2 | differs in other angles | 0.35 |
| 3 | differs in other angles | 1.43 |
| 4 | differs in other angles | 1.64 |
| 5 | differs in other angles | 2.60 |

## C#C[C@H]1NCCCC[C@H]2CSCC[C@@H]21

| conformer | shape | energy above the lowest (kcal/mol) |
| --- | --- | --- |
| 1 | differs in other angles | 0.00 |
| 2 | C8 on C9 equatorial; C3 on C14 equatorial | 0.06 |
| 3 | C8 on C9 equatorial; C3 on C14 equatorial | 0.99 |
| 4 | differs in other angles | 1.93 |
| 5 | differs in other angles | 3.59 |

## C#C[C@H]1NCCCC[C@@H]2CSCC[C@@H]21

| conformer | shape | energy above the lowest (kcal/mol) |
| --- | --- | --- |
| 1 | differs in other angles | 0.00 |
| 2 | differs in other angles | 0.35 |
| 3 | differs in other angles | 0.93 |
| 4 | C8 on C9 axial; C3 on C14 equatorial | 1.46 |
| 5 | differs in other angles | 3.14 |

## C#C[C@H]1NCCCN(C#C)[C@H]2N[C@H]3NCC[C@H]3C[C@H]12

| conformer | shape | energy above the lowest (kcal/mol) |
| --- | --- | --- |
| 1 | N8 on C11 equatorial; N14 on C13 equatorial; C16 on C17 axial; C3 on C19 equatorial | 0.00 |
| 2 | differs in other angles | 0.33 |
| 3 | N8 on C11 equatorial; N14 on C13 equatorial; C16 on C17 axial; C3 on C19 equatorial | 1.38 |
| 4 | differs in other angles | 2.38 |
| 5 | N8 on C11 equatorial; N14 on C13 equatorial; C16 on C17 axial; C3 on C19 equatorial | 2.39 |